## Computed conformers (gas phase, atoms numbered as in the SMILES, hydrogens last, ±0.1 kcal/mol)

### O=C(O)CC(=O)OCc1ccccc1

{"conformer": "1", "shape": "O1-C2-O3-H15 -178°; O1-C2-C4-C5 173°; C2-C4-C5-O6 8°; C4-C5-O7-C8 -175°; C5-O7-C8-C9 82°; hydrogen bond O3-H···O6 1.74 Å", "delta_e_kcal_per_mol": 0.00}
{"conformer": "2", "shape": "O1-C2-O3-H15 180°; O1-C2-C4-C5 -179°; C2-C4-C5-O6 -1°; C4-C5-O7-C8 -179°; C5-O7-C8-C9 179°; hydrogen bond O3-H···O6 1.74 Å", "delta_e_kcal_per_mol": 0.70}
{"conformer": "3", "shape": "O1-C2-O3-H15 0°; O1-C2-C4-C5 4°; C2-C4-C5-O6 -101°; C4-C5-O7-C8 -178°; C5-O7-C8-C9 -88°", "delta_e_kcal_per_mol": 0.89}
{"conformer": "4", "shape": "O1-C2-O3-H15 3°; O1-C2-C4-C5 -93°; C2-C4-C5-O6 -12°; C4-C5-O7-C8 176°; C5-O7-C8-C9 -85°", "delta_e_kcal_per_mol": 1.09}
{"conformer": "5", "shape": "O1-C2-O3-H15 0°; O1-C2-C4-C5 1°; C2-C4-C5-O6 100°; C4-C5-O7-C8 174°; C5-O7-C8-C9 -172°", "delta_e_kcal_per_mol": 1.10}

### O=C(O)CC(=O)OOc1ccccc1

{"conformer": "1", "shape": "O1-C2-O3-H15 0°; O1-C2-C4-C5 -11°; C2-C4-C5-O6 -91°; C4-C5-O7-O8 174°; C5-O7-O8-C9 99°", "delta_e_kcal_per_mol": 0.00}
{"conformer": "2", "shape": "O1-C2-O3-H15 -3°; O1-C2-C4-C5 148°; C2-C4-C5-O6 123°; C4-C5-O7-O8 0°; C5-O7-O8-C9 126°", "delta_e_kcal_per_mol": 0.89}
{"conformer": "3", "shape": "O1-C2-O3-H15 0°; O1-C2-C4-C5 23°; C2-C4-C5-O6 -116°; C4-C5-O7-O8 1°; C5-O7-O8-C9 -136°", "delta_e_kcal_per_mol": 1.01}
{"conformer": "4", "shape": "O1-C2-O3-H15 176°; O1-C2-C4-C5 -161°; C2-C4-C5-O6 -26°; C4-C5-O7-O8 179°; C5-O7-O8-C9 -91°; hydrogen bond O3-H···O6 1.79 Å", "delta_e_kcal_per_mol": 1.07}